**Computed conformers of O=C(O)C[C@H]1CS1 (gas phase, atoms numbered as in the SMILES, hydrogens last, machine-learned potential, ±0.4 kJ/mol)**

| conformer | shape | ΔE (kJ/mol) |
| --- | --- | --- |
| 1 | O1-C2-O3-H8 0°; O1-C2-C4-C5 -1°; C2-C4-C5-C6 85° | 0.00 |
| 2 | O1-C2-O3-H8 0°; O1-C2-C4-C5 -15°; C2-C4-C5-C6 -159° | 1.28 |
| 3 | O1-C2-O3-H8 -1°; O1-C2-C4-C5 91°; C2-C4-C5-C6 84° | 4.01 |
| 4 | O1-C2-O3-H8 -2°; O1-C2-C4-C5 69°; C2-C4-C5-C6 -40° | 4.25 |
| 5 | O1-C2-O3-H8 -1°; O1-C2-C4-C5 140°; C2-C4-C5-C6 -152° | 4.26 |

13
O=C(O)C[C@H]1CS1 conformer 1, 0.00 kJ/mol
O 1.8930 -0.6643 0.1427
C 1.0750 -0.3576 0.9691
O 1.2133 -0.6471 2.2781
C -0.2101 0.3810 0.7038
C -0.3649 0.7195 -0.7512
C -0.9428 -0.2827 -1.6684
S -2.0354 1.1275 -1.3263
H 2.0550 -1.1116 2.3671
H -0.2206 1.2767 1.3252
H -1.0429 -0.2371 1.0424
H 0.4079 1.3535 -1.1637
H -1.2673 -1.2222 -1.2422
H -0.5602 -0.3357 -2.6763

13
O=C(O)C[C@H]1CS1 conformer 2, 1.28 kJ/mol
O 1.4412 -1.0225 -1.4882
C 0.5237 -1.3666 -0.7932
O 0.2112 -2.6605 -0.5797
C -0.4333 -0.4476 -0.0839
C 0.0732 0.9642 -0.0258
C -0.4666 1.8770 1.0051
S 1.2516 1.3683 1.2888
H 0.8497 -3.1802 -1.0840
H -0.6200 -0.8341 0.9173
H -1.3805 -0.4896 -0.6299
H 0.3354 1.3992 -0.9804
H -1.1851 1.4748 1.7061
H -0.6003 2.9174 0.7479

13
O=C(O)C[C@H]1CS1 conformer 3, 4.01 kJ/mol
O 1.6608 1.8015 -0.7209
C 0.9703 1.2260 0.0774
O 1.4459 0.7611 1.2524
C -0.4850 0.8859 -0.1119
C -0.6008 -0.4908 -0.7265
C -0.5598 -1.6799 0.1526
S -2.1900 -1.3431 -0.5703
H 2.3859 0.9823 1.2710
H -0.9212 1.6311 -0.7714
H -1.0019 0.8959 0.8455
H -0.1468 -0.5929 -1.7039
H -0.4852 -1.5046 1.2167
H -0.0721 -2.5725 -0.2106

13
O=C(O)C[C@H]1CS1 conformer 4, 4.25 kJ/mol
O -0.1708 -1.3378 -1.4606
C -0.8974 -0.5852 -0.8644
O -1.9179 0.0615 -1.4527
C -0.7941 -0.2707 0.6050
C 0.4476 0.5271 0.9450
C 1.7539 0.2428 0.3128
S 1.0018 1.8140 -0.2060
H -1.8873 -0.1797 -2.3876
H -0.7600 -1.2200 1.1422
H -1.6781 0.2780 0.9193
H 0.4812 0.8407 1.9802
H 2.6401 0.3457 0.9217
H 1.7810 -0.5164 -0.4548